Tautomeric equilibria (calculated, gas phase, 298.15 K, ±0.7 kcal/mol)

| tautomer A | tautomer B | ΔH (A to B) (kcal/mol) | ΔG (A to B) (kcal/mol) |
| --- | --- | --- | --- |
| CC(=O)Oc1cccc2ccc(N)cc12 | C=C(O)Oc1cccc2ccc(N)cc12 | 23.7 | 24.3 |